## Conformers (computed, gas phase, atoms numbered as in the SMILES, hydrogens last, ±0.1 kcal/mol)

### O=C(Nc1cccnc1)[C@H](c1cncnn1)[C@](O)(Cl)CO

{"conformer": "1", "shape": "O1-C2-N3-C4 -4°; C2-N3-C4-C5 -164°; O1-C2-C10-C11 98°; C2-C10-C11-C12 -92°; C2-C10-C17-O18 55°; hydrogen bond O18-H···O1 1.82 Å", "delta_e_kcal_per_mol": 0.00}
{"conformer": "2", "shape": "O1-C2-N3-C4 -1°; C2-N3-C4-C5 -174°; O1-C2-C10-C11 -152°; C2-C10-C11-C12 146°; C2-C10-C17-O18 -173°; hydrogen bond N3-H···N16 1.90 Å; hydrogen bond O18-H···O21 2.07 Å", "delta_e_kcal_per_mol": 0.46}
{"conformer": "3", "shape": "O1-C2-N3-C4 -4°; C2-N3-C4-C5 7°; O1-C2-C10-C11 -88°; C2-C10-C11-C12 53°; C2-C10-C17-O18 62°; hydrogen bond N3-H···O18 1.92 Å; hydrogen bond O18-H···O21 2.13 Å", "delta_e_kcal_per_mol": 3.23}
{"conformer": "4", "shape": "O1-C2-N3-C4 6°; C2-N3-C4-C5 -9°; O1-C2-C10-C11 26°; C2-C10-C11-C12 -49°; C2-C10-C17-O18 54°; hydrogen bond O21-H···N16 2.14 Å", "delta_e_kcal_per_mol": 4.04}
{"conformer": "5", "shape": "O1-C2-N3-C4 -4°; C2-N3-C4-C5 4°; O1-C2-C10-C11 -85°; C2-C10-C11-C12 -42°; C2-C10-C17-O18 67°; hydrogen bond N3-H···O18 1.98 Å; hydrogen bond O18-H···O21 2.05 Å", "delta_e_kcal_per_mol": 4.11}

### C=CC[C@H](O)[C@@H](O)C=O

{"conformer": "1", "shape": "C1-C2-C3-C4 -114°; C2-C3-C4-O5 -170°; C3-C4-O5-H16 -72°; C3-C4-C6-O7 65°; C4-C6-O7-H18 130°; hydrogen bond O7-H···O9 2.03 Å", "delta_e_kcal_per_mol": 0.00}
{"conformer": "2", "shape": "C1-C2-C3-C4 125°; C2-C3-C4-O5 68°; C3-C4-O5-H16 -172°; C3-C4-C6-O7 175°; C4-C6-O7-H18 116°; hydrogen bond O5-H···O7 2.22 Å; hydrogen bond O7-H···O9 2.05 Å", "delta_e_kcal_per_mol": 1.07}
{"conformer": "3", "shape": "C1-C2-C3-C4 -102°; C2-C3-C4-O5 56°; C3-C4-O5-H16 -55°; C3-C4-C6-O7 63°; C4-C6-O7-H18 126°; hydrogen bond O7-H···O9 2.01 Å", "delta_e_kcal_per_mol": 1.16}
{"conformer": "4", "shape": "C1-C2-C3-C4 121°; C2-C3-C4-O5 -59°; C3-C4-O5-H16 -65°; C3-C4-C6-O7 62°; C4-C6-O7-H18 129°; hydrogen bond O7-H···O9 2.03 Å", "delta_e_kcal_per_mol": 1.21}
{"conformer": "5", "shape": "C1-C2-C3-C4 13°; C2-C3-C4-O5 -167°; C3-C4-O5-H16 -72°; C3-C4-C6-O7 64°; C4-C6-O7-H18 129°; hydrogen bond O7-H···O9 2.03 Å", "delta_e_kcal_per_mol": 1.65}

### COCC#Cc1ccc(Cl)cc1

{"conformer": "1", "shape": "C1-O2-C3-C4 66°", "delta_e_kcal_per_mol": 0.00}
{"conformer": "2", "shape": "C1-O2-C3-C4 -180°", "delta_e_kcal_per_mol": 1.13}

### CC[C@H](CNCc1noc(Cl)n1)C(C)(C)C

{"conformer": "1", "shape": "C1-C2-C3-C4 -106°; C2-C3-C4-N5 60°; C3-C4-N5-C6 -177°; C4-N5-C6-C7 61°; N5-C6-C7-N8 -127°", "delta_e_kcal_per_mol": 0.00}
{"conformer": "2", "shape": "C1-C2-C3-C4 -78°; C2-C3-C4-N5 149°; C3-C4-N5-C6 -76°; C4-N5-C6-C7 72°; N5-C6-C7-N8 -125°", "delta_e_kcal_per_mol": 0.16}
{"conformer": "3", "shape": "C1-C2-C3-C4 -59°; C2-C3-C4-N5 -59°; C3-C4-N5-C6 176°; C4-N5-C6-C7 177°; N5-C6-C7-N8 126°", "delta_e_kcal_per_mol": 0.68}
{"conformer": "4", "shape": "C1-C2-C3-C4 -104°; C2-C3-C4-N5 57°; C3-C4-N5-C6 178°; C4-N5-C6-C7 -175°; N5-C6-C7-N8 -128°", "delta_e_kcal_per_mol": 0.89}
{"conformer": "5", "shape": "C1-C2-C3-C4 -61°; C2-C3-C4-N5 -59°; C3-C4-N5-C6 180°; C4-N5-C6-C7 60°; N5-C6-C7-N8 71°", "delta_e_kcal_per_mol": 1.35}